Reaction thermochemistry (calculated, isolated molecules, 298.15 K, ±0.6 kcal/mol)

reaction: type | ΔH (kcal/mol) | Gibbs energy of reaction (kcal/mol)
COC=CCC(N)=O + hydrogen ([H][H]) = COCCCC(N)=O: hydrogenation of the C=C bond | -26.2 | -17.1
COC=CCC1CC1 + hydrogen chloride (Cl) = COC(Cl)CCC1CC1: addition of hydrogen chloride to the C=C bond | -16.9 | -5.9
COC=CCCC#N + bromine (BrBr) = COC(Br)C(Br)CCC#N: addition of bromine to the C=C bond | -27.7 | -16.2